Distorted molecules: calculated positions (Å), relaxed positions (Å), forces (eV/Å, ±0.009) and work on the way back, half of force times distance (eV); atoms in the order of the SMILES, hydrogens last

CN(C)c1ncccc1CC#N:

atom  x (Å)   y (Å)   z (Å)   x0 (Å)  y0 (Å)  z0 (Å)  Fx (eV/Å)  Fy (eV/Å)  Fz (eV/Å)  work (eV)
C1    1.399   -1.823  -0.294  1.396   -1.769  -0.455  -0.075     2.474      -8.117     0.720
N2    0.073   -1.422  -0.041  0.067   -1.464  0.065   -0.653     1.066      1.551      0.062
C3    -0.394  -2.338  0.924   -0.341  -2.467  1.038   4.638      -5.125     2.138      0.575
C4    -0.032  -0.062  0.431   -0.091  -0.132  0.493   -1.512     -2.843     5.730      0.322
N5    -0.264  0.032   1.792   -0.250  0.086   1.796   0.062      3.585      -0.665     0.096
C6    -0.498  1.375   2.284   -0.423  1.343   2.216   1.262      -0.041     -4.190     0.190
C7    -0.435  2.556   1.420   -0.430  2.435   1.368   1.405      -7.012     -2.933     0.504
C8    -0.164  2.248   -0.065  -0.300  2.201   0.004   -2.919     5.549      6.533      0.293
C9    -0.210  0.993   -0.372  -0.138  0.906   -0.460  2.154      -1.487     -3.400     0.292
C10   -0.092  0.727   -1.763  -0.091  0.591   -1.937  -1.136     -2.513     -8.353     0.897
C11   -0.888  1.695   -2.741  -0.815  1.574   -2.742  18.501     -25.530    25.931     2.207
N12   -1.333  2.314   -3.352  -1.376  2.367   -3.369  -17.410    24.124     -23.929    1.217
H13   2.140   -1.797  0.372   2.137   -1.822  0.352   2.222      -0.514     3.678      -0.034
H14   1.801   -0.932  -1.023  1.723   -1.015  -1.164  -0.538     -2.066     1.139      0.026
H15   1.372   -2.710  -0.978  1.368   -2.731  -0.964  0.350      0.530      1.035      0.001
H16   0.236   -2.451  1.947   0.329   -2.508  1.902   -0.800     0.956      -2.080     -0.018
H17   -0.212  -3.466  0.601   -0.342  -3.434  0.538   -0.672     2.335      -0.212     0.088
H18   -1.308  -2.271  1.297   -1.343  -2.247  1.395   -4.207     0.799      0.834      0.124
H19   -0.628  1.508   3.325   -0.558  1.468   3.282   -0.311     -0.276     0.810      -0.023
H20   -0.582  3.483   1.756   -0.567  3.434   1.755   -0.467     3.427      1.321      -0.088
H21   -0.429  3.024   -0.783  -0.365  3.019   -0.701  0.716      -0.111     0.123      0.028
H22   0.931   0.706   -2.413  0.935   0.560   -2.309  -1.779     -0.003     2.381      0.120
H23   -0.560  -0.375  -2.026  -0.521  -0.396  -2.102  1.168      2.677      0.674      -0.031

Sum of the work: 7.570 eV. Energy above the relaxed shape: 7.207 eV

CS(=O)(=O)[C@@H](O)C[C@H]1CO1:

atom  x (Å)   y (Å)   z (Å)   x0 (Å)  y0 (Å)  z0 (Å)  Fx (eV/Å)  Fy (eV/Å)  Fz (eV/Å)  work (eV)
C1    -1.957  -2.298  1.039   -1.981  -2.086  1.034   -2.054     3.892      -1.847     0.442
S2    -1.162  -0.410  0.968   -1.335  -0.446  0.947   -5.937     -5.992     -2.679     0.650
O3    -1.330  0.227   2.183   -1.286  0.111   2.271   0.962      1.692      3.817      0.091
O4    -1.900  0.098   -0.121  -2.029  0.252   -0.097  -0.184     1.582      -1.930     0.111
C5    0.416   -0.806  0.477   0.379   -0.727  0.429   -7.389     12.198     -17.676    1.043
O6    0.505   -1.404  -0.735  0.411   -1.451  -0.762  -0.424     -1.876     -2.269     0.095
C7    1.061   0.526   0.355   1.133   0.598   0.376   4.418      1.873      3.540      0.264
C8    0.529   1.477   -0.551  0.639   1.531   -0.696  6.468      -0.993     -6.915     0.830
C9    1.547   2.032   -1.635  1.570   2.120   -1.656  -5.621     -1.694     1.756      -0.158
O10   0.769   0.934   -2.118  0.741   1.016   -2.040  -0.763     1.700      1.904      0.155
H11   -1.395  -2.561  1.902   -1.462  -2.631  1.816   0.027      -1.554     0.455      0.034
H12   -3.166  -1.971  1.277   -3.035  -1.977  1.278   3.670      -1.207     -0.647     0.244
H13   -1.803  -2.723  -0.068  -1.854  -2.556  0.063   -0.170     0.702      3.015      0.260
H14   0.763   -1.161  1.117   0.795   -1.355  1.219   9.862      -11.135    16.989     2.104
H15   0.383   -0.854  -1.592  0.425   -0.819  -1.492  0.264      -0.326     2.777      0.139
H16   0.929   1.165   1.319   1.065   1.085   1.349   0.488      -1.423     -0.778     0.078
H17   2.291   0.389   0.246   2.180   0.352   0.190   -3.296     0.219      0.078      0.177
H18   -0.254  2.044   -0.407  -0.298  2.037   -0.510  -4.300     2.211      0.441      0.064
H19   2.488   1.819   -1.476  2.624   1.891   -1.577  4.765      -1.220     0.848      0.237
H20   1.405   2.984   -2.033  1.316   3.053   -2.141  -0.785     1.351      -0.880     0.129

Sum of the work: 6.988 eV. Energy above the relaxed shape: 6.692 eV

CC(=O)Oc1cccc(CP(C)C)c1:

atom  x (Å)   y (Å)   z (Å)   x0 (Å)  y0 (Å)  z0 (Å)  Fx (eV/Å)  Fy (eV/Å)  Fz (eV/Å)  work (eV)
C1    0.690   -4.078  -1.861  0.717   -4.072  -1.880  0.623      0.587      0.323      0.007
C2    0.604   -2.615  -1.398  0.539   -2.660  -1.416  -6.627     -6.681     -0.831     0.373
O3    1.371   -1.805  -1.339  1.390   -1.815  -1.377  5.964      5.565      0.350      0.022
O4    -0.735  -2.448  -1.078  -0.756  -2.453  -1.045  -0.686     0.211      0.085      0.008
C5    -1.138  -1.218  -0.606  -1.104  -1.181  -0.595  0.346      1.602      1.162      0.042
C6    -2.155  -0.492  -1.232  -2.086  -0.502  -1.295  -0.052     -1.206     -1.650     0.056
C7    -2.512  0.813   -0.768  -2.497  0.740   -0.822  -1.658     -3.353     -4.150     0.222
C8    -1.974  1.296   0.313   -1.919  1.284   0.318   1.016      2.744      3.438      0.020
C9    -0.998  0.579   1.003   -0.926  0.595   1.018   2.732      -0.140     1.277      0.107
C10   -0.231  1.246   2.181   -0.265  1.204   2.215   -1.971     -1.288     -0.136     0.058
P11   1.256   2.202   1.900   1.289   2.186   1.902   1.748      -0.662     -0.530     0.034
C12   0.793   3.266   0.515   0.754   3.252   0.506   -0.778     1.121      -0.363     0.009
C13   2.338   0.917   0.928   2.305   0.975   0.972   0.560      1.295      3.546      0.106
C14   -0.492  -0.646  0.543   -0.529  -0.659  0.553   -1.740     -0.293     -0.983     0.029
H15   0.327   -4.767  -1.098  0.354   -4.760  -1.120  0.076      0.269      0.040      0.002
H16   1.730   -4.248  -2.062  1.765   -4.253  -2.090  0.487      -0.410     -0.111     0.011
H17   0.123   -4.276  -2.763  0.124   -4.231  -2.779  -0.160     0.343      -0.055     0.008
H18   -2.611  -1.003  -2.174  -2.517  -0.946  -2.180  0.688      1.293      1.810      0.064
H19   -3.240  1.331   -1.365  -3.268  1.284   -1.349  -0.212     0.265      0.097      -0.002
H20   -2.307  2.309   0.660   -2.244  2.252   0.675   0.584      -1.055     -0.110     0.048
H21   -0.965  1.892   2.641   -0.951  1.883   2.723   -0.092     0.499      0.382      0.013
H22   0.026   0.521   2.975   0.011   0.434   2.937   -0.115     0.037      -0.458     0.008
H23   1.703   3.802   0.179   1.613   3.829   0.169   -0.607     -0.109     0.222      0.025
H24   -0.008  4.017   0.848   -0.007  3.954   0.845   1.203      -0.953     -0.533     0.031
H25   0.410   2.681   -0.331  0.362   2.676   -0.333  -0.020     0.219      0.139      0.000
H26   2.665   0.163   1.746   2.618   0.169   1.636   -0.426     1.023      -1.699     0.107
H27   1.809   0.507   0.123   1.794   0.547   0.109   -0.541     -0.781     -1.099     -0.004
H28   3.193   1.538   0.619   3.205   1.486   0.630   -0.135     -0.585     -0.040     0.014
H29   0.276   -1.220  1.065   0.230   -1.222  1.074   -0.205     0.448      -0.122     0.004

Sum of the work: 1.421 eV. Energy above the relaxed shape: 1.390 eV

CC(=O)/C=C/N(C)C[SiH3]:

atom  x (Å)   y (Å)   z (Å)   x0 (Å)  y0 (Å)  z0 (Å)  Fx (eV/Å)  Fy (eV/Å)  Fz (eV/Å)  work (eV)
C1    -2.648  1.727   1.846   -2.660  1.721   1.868   -1.961     -0.896     0.147      0.016
C2    -1.909  1.717   0.584   -1.876  1.709   0.576   2.056      -0.707     -1.707     0.044
O3    -2.220  2.413   -0.371  -2.204  2.426   -0.359  -0.129     -0.093     0.334      0.000
C4    -0.692  0.781   0.501   -0.731  0.804   0.531   -3.606     0.426      5.293      0.155
C5    -0.013  0.730   -0.584  0.007   0.749   -0.606  3.201      -0.478     -4.503     0.077
N6    1.121   -0.032  -0.855  1.107   0.010   -0.842  -1.648     1.463      0.553      0.046
C7    1.738   -0.006  -2.159  1.723   -0.027  -2.148  -1.287     -0.393     0.341      0.016
C8    1.645   -0.906  0.171   1.631   -0.898  0.163   0.300      0.236      -0.274     0.000
Si9   0.793   -2.567  0.132   0.771   -2.584  0.164   -0.740     -0.385     0.898      0.026
H10   -2.935  0.688   2.125   -2.985  0.712   2.123   0.044      0.615      -0.273     0.007
H11   -3.549  2.353   1.735   -3.521  2.375   1.767   0.443      -0.312     0.187      0.006
H12   -2.048  2.061   2.646   -2.025  2.075   2.681   0.782      0.599      0.903      0.029
H13   -0.518  0.186   1.444   -0.517  0.197   1.398   0.017      0.611      -1.340     0.034
H14   -0.340  1.370   -1.431  -0.310  1.381   -1.429  0.236      -0.478     0.644      0.002
H15   2.770   0.184   -2.036  2.788   0.198   -2.070  1.236      0.323      -0.143     0.016
H16   1.601   -0.984  -2.607  1.612   -1.009  -2.614  0.141      -0.119     -0.505     0.004
H17   1.259   0.762   -2.774  1.254   0.715   -2.788  0.199      -0.214     0.129      0.004
H18   2.717   -1.028  -0.024  2.698   -1.039  -0.029  -0.095     -0.039     0.206      0.001
H19   1.529   -0.428  1.153   1.553   -0.427  1.146   0.139      -0.105     -0.201     0.002
H20   0.901   -3.200  -1.170  0.909   -3.186  -1.178  0.120      -0.095     -0.483     0.002
H21   1.432   -3.440  1.145   1.429   -3.454  1.159   -0.028     -0.016     -0.062     0.000
H22   -0.673  -2.455  0.471   -0.657  -2.442  0.489   0.579      0.054      -0.148     0.004

Sum of the work: 0.487 eV. Energy above the relaxed shape: 0.486 eV

O=C(CCO)SCC1CC1:

atom  x (Å)   y (Å)   z (Å)   x0 (Å)  y0 (Å)  z0 (Å)  Fx (eV/Å)  Fy (eV/Å)  Fz (eV/Å)  work (eV)
O1    0.790   -0.017  -0.989  0.781   0.009   -0.981  1.634      0.870      0.405      0.006
C2    -0.345  -0.373  -1.058  -0.360  -0.387  -1.085  -1.177     -1.828     -1.221     0.038
C3    -0.731  -1.611  -1.925  -0.743  -1.587  -1.920  -0.189     2.183      -0.556     0.026
C4    0.350   -1.904  -2.945  0.325   -1.919  -2.950  -0.664     -0.133     -0.398     0.010
O5    1.510   -2.366  -2.292  1.523   -2.364  -2.351  -0.413     -0.890     -1.255     0.033
S6    -1.708  0.382   -0.303  -1.737  0.374   -0.282  -0.547     0.316      0.494      0.012
C7    -0.886  1.653   0.700   -0.897  1.645   0.700   -0.664     -0.286     0.678      0.005
C8    -0.569  1.207   2.108   -0.564  1.194   2.091   1.320      0.319      -1.263     0.012
C9    0.700   0.453   2.336   0.716   0.452   2.338   0.236      0.277      0.150      0.002
C10   0.572   1.881   2.833   0.568   1.874   2.808   -0.300     -0.958     -1.486     0.023
H11   -1.698  -1.396  -2.408  -1.708  -1.403  -2.395  0.241      -0.172     0.149      0.000
H12   -0.830  -2.443  -1.296  -0.870  -2.431  -1.239  -0.269     -1.161     0.999      0.027
H13   0.480   -1.028  -3.616  0.506   -1.047  -3.587  0.404      -0.322     0.486      0.015
H14   -0.015  -2.709  -3.588  -0.025  -2.730  -3.584  0.187      -0.033     0.081      0.000
H15   1.819   -1.620  -1.824  1.839   -1.631  -1.815  0.703      1.189      0.957      0.005
H16   -0.018  1.910   0.144   0.005   1.913   0.149   0.866      0.327      -0.329     0.010
H17   -1.557  2.503   0.740   -1.572  2.500   0.705   -0.162     0.140      -0.217     0.005
H18   -1.405  0.906   2.649   -1.414  0.905   2.695   -1.218     -0.375     0.994      0.029
H19   1.342   0.256   1.492   1.351   0.273   1.484   -0.027     0.131      -0.102     0.001
H20   0.710   -0.320  3.076   0.712   -0.328  3.084   -0.098     -0.220     0.258      0.002
H21   0.487   2.045   3.857   0.461   2.055   3.867   -0.174     0.188      1.489      0.011
H22   1.102   2.629   2.294   1.111   2.635   2.268   0.311      0.439      -0.314     0.007

Sum of the work: 0.277 eV. Energy above the relaxed shape: 0.276 eV